# Heats of reaction, calculated (gas phase, 298.15 K, machine-learned potential, ±1.9 kJ/mol)

{"reaction": "CN=NCBr + ClCl -> ClCN=NCBr + Cl", "type": "chlorination of a saturated carbon", "reaction_enthalpy_kj_per_mol": -107, "delta_g_kj_per_mol": -105, "log10_k": 18.4}
{"reaction": "CN=NCBr + ClCl -> CN=NC(Cl)Br + Cl", "type": "chlorination of a saturated carbon", "reaction_enthalpy_kj_per_mol": -108, "delta_g_kj_per_mol": -105, "log10_k": 18.5}
{"reaction": "CN=NCBr + N -> CN=NCN + Br", "type": "exchange of bromine for amino", "reaction_enthalpy_kj_per_mol": 1, "delta_g_kj_per_mol": 3, "log10_k": -0.5}
{"reaction": "CN=NCBr + Cl -> CN=NCCl + Br", "type": "exchange of bromine for chlorine", "reaction_enthalpy_kj_per_mol": 9, "delta_g_kj_per_mol": 9, "log10_k": -1.5}